## Geometry and vibrations, computed (gas phase, Å, at the energy minimum)

### COCOC(=O)[C@H](N)NC(C)=O, C6H12N2O4

Vibrational wavenumbers, cm⁻¹: 21, 38, 47, 56, 75, 95, 130, 181, 206, 231, 288, 302, 343, 348, 402, 422, 493, 555, 596, 603, 664, 668, 781, 876, 912, 958, 966, 996, 1006, 1060, 1100, 1132, 1155, 1178, 1189, 1246, 1258, 1262, 1291, 1346, 1352, 1403, 1428, 1448, 1479, 1482, 1495, 1501, 1517, 1522, 1541, 1648, 1761, 1816, 3028, 3057, 3064, 3075, 3100, 3135, 3158, 3164, 3172, 3509, 3598, 3620
Zero-point energy: 5.365 eV
Entropy at 298.15 K (vibrations below 60 cm^-1 counted as 60): 496.1 J/(mol K)
Rotational constants (GHz): 1.978, 0.455, 0.441

24
COCOC(=O)[C@H](N)NC(C)=O C6H12N2O4
H -1.828 4.472 -0.134
O 0.529 -3.572 -0.012
H 0.268 1.896 1.037
H 0.646 0.984 -1.723
C 0.707 0.774 -0.653
H -0.553 -3.109 1.698
O -1.211 2.475 -1.661
H -2.422 3.121 0.830
C -0.245 -2.801 -0.846
H 2.405 -0.337 -0.584
C -1.527 3.595 0.429
H -0.254 -3.281 -1.817
N 2.046 0.503 -0.150
C 0.479 -3.168 1.350
H 1.018 -3.922 1.914
C -0.140 -0.467 -0.379
H 0.960 -2.200 1.492
H 2.658 1.267 -0.407
C -0.859 2.622 -0.507
O -1.090 -0.504 0.353
N 0.185 1.917 0.034
H -1.249 -2.641 -0.453
O 0.359 -1.510 -1.067
H -0.883 3.886 1.256

### N#CC[P@H]CC(N)=O, C4H7N2OP

Vibrational wavenumbers, cm⁻¹: 45, 82, 109, 141, 180, 279, 314, 372, 417, 480, 526, 589, 664, 693, 700, 787, 831, 876, 910, 950, 983, 1089, 1177, 1185, 1221, 1237, 1378, 1460, 1464, 1636, 1759, 2287, 2426, 3068, 3068, 3126, 3128, 3594, 3731
Zero-point energy: 3.035 eV
Entropy at 298.15 K (vibrations below 60 cm^-1 counted as 60): 397.2 J/(mol K)
Rotational constants (GHz): 2.178, 1.490, 1.066

15
N#CC[P@H]CC(N)=O C4H7N2OP
H -1.686 -0.025 -0.446
C 0.561 1.298 0.259
N 0.205 1.093 1.552
H 0.350 0.211 2.008
H 1.700 -0.554 0.344
C 1.333 0.169 -0.384
O 0.261 2.306 -0.354
H 2.189 0.594 -0.907
C -0.969 -1.727 0.511
H -1.937 -1.538 -1.333
N -0.674 -2.266 1.491
C -1.238 -0.983 -0.710
H -0.085 0.387 -2.366
H -0.369 1.786 1.998
P 0.359 -0.751 -1.662

### C#Cc1c[nH]c(C#C)n1, C7H4N2

Vibrational wavenumbers, cm⁻¹: 110, 112, 188, 195, 415, 455, 465, 520, 560, 568, 612, 624, 671, 676, 678, 691, 725, 783, 996, 1018, 1116, 1230, 1288, 1368, 1441, 1532, 1572, 2182, 2184, 3289, 3462, 3465, 3671
Zero-point energy: 2.409 eV
Entropy at 298.15 K (vibrations below 60 cm^-1 counted as 60): 363.5 J/(mol K)
Rotational constants (GHz): 5.916, 0.950, 0.818

13
C#Cc1c[nH]c(C#C)n1 C7H4N2
N 0.036 0.132 1.353
H 3.217 -0.330 -3.491
C 2.548 -0.252 -2.670
H 2.176 0.121 1.176
C 1.224 0.071 0.683
C -0.962 0.038 0.425
H -4.509 0.126 1.429
C 1.779 -0.164 -1.746
N -0.482 -0.079 -0.794
C -3.487 0.101 1.142
C -2.333 0.070 0.795
H -0.095 0.226 2.343
C 0.887 -0.059 -0.644